Bond dissociation enthalpy by substituent (calculated, gas phase, 298.15 K, ±2 kJ/mol):

| substituent | molecule | product | bond dissociation enthalpy (kJ/mol) |
| --- | --- | --- | --- |
| methoxycarbonyl | COC(=O)CNC(=O)OCC(=O)OC | COC(=O)C[NH] + COC(=O)CO[C]=O | 432.8 |
| phenyl | COC(=O)COC(=O)NCc1ccccc1 | COC(=O)CO[C]=O + [NH]Cc1ccccc1 | 438.7 |
| aminomethyl | COC(=O)COC(=O)NCCN | COC(=O)CO[C]=O + [NH]CCN | 437.4 |
| acetamido | COC(=O)COC(=O)NCNC(C)=O | COC(=O)CO[C]=O + CC(=O)NC[NH] | 445.7 |
| acetyl | COC(=O)COC(=O)NCC(C)=O | COC(=O)CO[C]=O + CC(=O)C[NH] | 432.6 |
| amino | COC(=O)COC(=O)NCN | COC(=O)CO[C]=O + [NH]CN | 431.8 |
| carboxy | COC(=O)COC(=O)NCC(=O)O | COC(=O)CO[C]=O + [NH]CC(=O)O | 432.4 |
| carbamoyl | COC(=O)COC(=O)NCC(N)=O | COC(=O)CO[C]=O + [NH]CC(N)=O | 427.8 |
| H | CNC(=O)OCC(=O)OC | C[NH] + COC(=O)CO[C]=O | 432.6 |
| tert-butyl | COC(=O)COC(=O)NCC(C)(C)C | COC(=O)CO[C]=O + CC(C)(C)C[NH] | 433.8 |
| methoxy | COCNC(=O)OCC(=O)OC | COC[NH] + COC(=O)CO[C]=O | 436.7 |
| methylthio | COC(=O)COC(=O)NCSC | COC(=O)CO[C]=O + CSC[NH] | 438.8 |

| substituent | molecule | product | bond dissociation enthalpy (kJ/mol) |
| --- | --- | --- | --- |
| carbamoyl | NC(=O)CCCCCCl | NC(=O)CCCC[CH]Cl + [H] | 408.7 |
| cyano | N#CCCCCCCl | N#CCCCC[CH]Cl + [H] | 408.8 |
| carboxy | O=C(O)CCCCCCl | O=C(O)CCCC[CH]Cl + [H] | 407.9 |
| acetoxy | CC(=O)OCCCCCCl | CC(=O)OCCCC[CH]Cl + [H] | 408.8 |
| amino | NCCCCCCl | NCCCC[CH]Cl + [H] | 408.2 |
| ethynyl | C#CCCCCCCl | C#CCCCC[CH]Cl + [H] | 408.4 |
| ethyl | CCCCCCCCl | CCCCCC[CH]Cl + [H] | 407.9 |
| methoxycarbonyl | COC(=O)CCCCCCl | COC(=O)CCCC[CH]Cl + [H] | 408.5 |
| acetamido | CC(=O)NCCCCCCl | CC(=O)NCCCC[CH]Cl + [H] | 409.3 |
| bromo | ClCCCCCBr | Cl[CH]CCCCBr + [H] | 406.6 |
| chloro | ClCCCCCCl | Cl[CH]CCCCCl + [H] | 406.4 |
| tert-butyl | CC(C)(C)CCCCCCl | CC(C)(C)CCCC[CH]Cl + [H] | 408.5 |

| substituent | molecule | product | bond dissociation enthalpy (kJ/mol) |
| --- | --- | --- | --- |
| methyl | Cc1ccc(S)nn1 | Cc1[c]cc(S)nn1 + [H] | 464.2 |
| methoxy | COc1ccc(S)nn1 | COc1[c]cc(S)nn1 + [H] | 473.1 |
| mercapto | Sc1ccc(S)nn1 | Sc1[c]cc(S)nn1 + [H] | 467.9 |
| acetoxy | CC(=O)Oc1ccc(S)nn1 | CC(=O)Oc1[c]cc(S)nn1 + [H] | 472.2 |
| hydroxymethyl | OCc1ccc(S)nn1 | OCc1[c]cc(S)nn1 + [H] | 467.6 |
| bromo | Sc1ccc(Br)nn1 | Sc1c[c]c(Br)nn1 + [H] | 472.2 |
| isopropyl | CC(C)c1ccc(S)nn1 | CC(C)c1[c]cc(S)nn1 + [H] | 463.2 |
| formyl | O=Cc1ccc(S)nn1 | O=Cc1[c]cc(S)nn1 + [H] | 476.9 |
| ethynyl | C#Cc1ccc(S)nn1 | C#Cc1[c]cc(S)nn1 + [H] | 470.3 |
| amino | Nc1ccc(S)nn1 | Nc1[c]cc(S)nn1 + [H] | 464.3 |
| ethyl | CCc1ccc(S)nn1 | CCc1[c]cc(S)nn1 + [H] | 464.4 |
| benzyl | Sc1ccc(Cc2ccccc2)nn1 | Sc1c[c]c(Cc2ccccc2)nn1 + [H] | 466.8 |